# Conformers (computed, gas phase, atoms numbered as in the SMILES, hydrogens last, from a machine-learned potential, ±0.1 kcal/mol)

## COC[C@H](C)F

conformer: shape, relative energy (kcal/mol)
1: C1-O2-C3-C4 180°; O2-C3-C4-C5 -65°, 0.00
2: C1-O2-C3-C4 -176°; O2-C3-C4-C5 -170°, 0.55
3: C1-O2-C3-C4 76°; O2-C3-C4-C5 44°, 0.68
4: C1-O2-C3-C4 -80°; O2-C3-C4-C5 -169°, 0.81
5: C1-O2-C3-C4 80°; O2-C3-C4-C5 -175°, 1.79

## COC[C@H](F)C(N)=O

1: C1-O2-C3-C4 178°; O2-C3-C4-F5 66°; C3-C4-C6-N7 118°; C4-C6-N7-H15 -174°, 0.00
2: C1-O2-C3-C4 178°; O2-C3-C4-F5 -69°; C3-C4-C6-N7 122°; C4-C6-N7-H15 2°, 0.40
3: C1-O2-C3-C4 83°; O2-C3-C4-F5 -72°; C3-C4-C6-N7 120°; C4-C6-N7-H15 4°, 1.11
4: C1-O2-C3-C4 -88°; O2-C3-C4-F5 68°; C3-C4-C6-N7 117°; C4-C6-N7-H15 -3°, 1.33

## COC[C@H](F)CC(C)=O

1: C1-O2-C3-C4 -177°; O2-C3-C4-F5 79°; C3-C4-C6-C7 -62°; C4-C6-C7-C8 164°, 0.00
2: C1-O2-C3-C4 -178°; O2-C3-C4-F5 76°; C3-C4-C6-C7 -65°; C4-C6-C7-C8 171°, 0.01
3: C1-O2-C3-C4 83°; O2-C3-C4-F5 172°; C3-C4-C6-C7 -77°; C4-C6-C7-C8 135°, 0.58
4: C1-O2-C3-C4 -175°; O2-C3-C4-F5 72°; C3-C4-C6-C7 -177°; C4-C6-C7-C8 -107°, 1.06
5: C1-O2-C3-C4 -170°; O2-C3-C4-F5 -174°; C3-C4-C6-C7 64°; C4-C6-C7-C8 98°, 1.34

## COC[C@H](F)CC(C)C

1: C1-O2-C3-C4 179°; O2-C3-C4-F5 -174°; C3-C4-C6-C7 177°; C4-C6-C7-C8 -175°, 0.00
2: C1-O2-C3-C4 176°; O2-C3-C4-F5 -70°; C3-C4-C6-C7 175°; C4-C6-C7-C8 -176°, 0.36
3: C1-O2-C3-C4 -75°; O2-C3-C4-F5 77°; C3-C4-C6-C7 179°; C4-C6-C7-C8 -174°, 0.63
4: C1-O2-C3-C4 -76°; O2-C3-C4-F5 79°; C3-C4-C6-C7 -59°; C4-C6-C7-C8 -60°, 0.64
5: C1-O2-C3-C4 -179°; O2-C3-C4-F5 -172°; C3-C4-C6-C7 -165°; C4-C6-C7-C8 -65°, 0.65

## COC[C@H](F)CCC(=O)O

1: C1-O2-C3-C4 -177°; O2-C3-C4-F5 72°; C3-C4-C6-C7 -176°; C4-C6-C7-C8 72°; C6-C7-C8-O9 2°, 0.00
2: C1-O2-C3-C4 173°; O2-C3-C4-F5 59°; C3-C4-C6-C7 56°; C4-C6-C7-C8 -82°; C6-C7-C8-O9 -18°, 0.06
3: C1-O2-C3-C4 -78°; O2-C3-C4-F5 79°; C3-C4-C6-C7 -51°; C4-C6-C7-C8 -63°; C6-C7-C8-O9 0°, 1.08
4: C1-O2-C3-C4 -177°; O2-C3-C4-F5 72°; C3-C4-C6-C7 -178°; C4-C6-C7-C8 177°; C6-C7-C8-O9 -10°, 1.14
5: C1-O2-C3-C4 -177°; O2-C3-C4-F5 76°; C3-C4-C6-C7 -57°; C4-C6-C7-C8 -59°; C6-C7-C8-O9 90°, 1.32

## COCC(F)COC

1: C1-O2-C3-C4 177°; O2-C3-C4-F5 175°; C3-C4-C6-O7 -51°; C4-C6-O7-C8 -179°, 0.00
2: C1-O2-C3-C4 178°; O2-C3-C4-F5 -175°; C3-C4-C6-O7 -172°; C4-C6-O7-C8 -178°, 0.50
3: C1-O2-C3-C4 178°; O2-C3-C4-F5 -172°; C3-C4-C6-O7 -166°; C4-C6-O7-C8 -75°, 0.89
4: C1-O2-C3-C4 -79°; O2-C3-C4-F5 78°; C3-C4-C6-O7 -166°; C4-C6-O7-C8 -176°, 0.90